Computed geometry and vibrations (gas phase, Å, at the energy minimum):

CCC(=O)/N=C/CF, C5H8FNO:

Frequencies (harmonic, cm-1): 36, 58, 112, 132, 161, 215, 273, 344, 401, 498, 600, 656, 809, 848, 889, 1014, 1048, 1082, 1094, 1108, 1152, 1176, 1263, 1285, 1356, 1392, 1416, 1426, 1465, 1501, 1503, 1510, 1716, 1773, 3046, 3057, 3059, 3072, 3082, 3134, 3137, 3142
Zero-point energy: 80.1 kcal/mol
Entropy at 298.15 K (vibrations below 60 cm^-1 counted as 60): 397.7 J/(mol K)
Rotational constants (GHz): 6.172, 0.784, 0.752

16
C5H8FNO
C -0.5218 -0.1463 -0.4661
H -3.1790 -1.5191 1.2640
H 3.3376 1.1104 -1.4459
H 3.4217 0.0671 -0.0032
H -3.1139 -1.1085 -0.4539
C 1.5005 0.9147 -0.3943
H 0.9689 1.8687 -0.4201
N 0.8976 -0.2022 -0.3810
H -0.9015 -2.0382 0.3523
H -0.7906 -0.7677 1.5323
C -2.7197 -0.8618 0.5287
F 3.4198 2.0624 0.3198
C -1.2108 -1.0105 0.5538
H -3.0124 0.1623 0.7508
C 2.9922 0.9746 -0.4198
O -1.0887 0.4940 -1.3176

CCC(=O)/N=C\CF, C5H8FNO:

Frequencies (harmonic, cm-1): 32, 62, 102, 146, 209, 231, 303, 347, 438, 546, 601, 684, 773, 834, 868, 1010, 1041, 1079, 1091, 1103, 1120, 1170, 1265, 1285, 1360, 1393, 1419, 1427, 1464, 1486, 1503, 1510, 1710, 1761, 3045, 3057, 3076, 3082, 3126, 3134, 3134, 3141
Zero-point energy: 80.3 kcal/mol
Entropy at 298.15 K (vibrations below 60 cm^-1 counted as 60): 392.6 J/(mol K)
Rotational constants (GHz): 4.690, 0.969, 0.927

16
C5H8FNO
C -0.7129 1.9551 -0.4959
H 0.5865 -2.3199 1.1454
H 1.7692 -0.1157 0.7427
F -2.3428 2.6976 1.0015
N 0.2215 1.1944 -0.9014
C 0.1403 -0.1857 -0.5933
H 0.9841 -2.8239 -0.4870
H 2.1717 -0.6202 -0.8695
C 1.3142 -2.2061 0.3445
C 1.4327 -0.7546 -0.0772
C -1.9098 1.5700 0.3248
H -0.6675 3.0078 -0.7645
H 2.2736 -2.5791 0.6964
H -2.7142 1.2251 -0.3233
O -0.8605 -0.8358 -0.7932
H -1.6861 0.7907 1.0501